Calculated reaction enthalpies from bond strengths (isolated molecules, 298.15 K, bond dissociation enthalpies in kJ/mol, ±2 kJ/mol)

O=C(C=CCCO)CF + C -> CCC(=O)C=CCCO + F; broken C-F in O=C(C=CCCO)CF 433, C-H in C 438; formed C-C in CCC(=O)C=CCCO 353, F-H in F 570; ΔH 871 - 923 = -52 kJ/mol

O=C(C=CCO)CCl + N -> NC=CCO + O=CCCl; broken C-C in O=C(C=CCO)CCl 404, N-H in N 449; formed C-N in NC=CCO 433, C-H in O=CCCl 373; ΔH 853 - 806 = 47 kJ/mol

O=C(C=CCO)CS + ClCl -> SCCl + O=C(Cl)C=CCO; broken C-C in O=C(C=CCO)CS 321, Cl-Cl in ClCl 242; formed C-Cl in SCCl 318, C-Cl in O=C(Cl)C=CCO 351; ΔH 563 - 669 = -106 kJ/mol